## Reaction energies, computed (isolated molecules, 298.15 K, ±0.03 eV)

reaction,heat of reaction (eV)
N#Cc1ncc(F)cn1 + ClCl = N#Cc1ncc(F)c(Cl)n1 + Cl,-1.198
N#Cc1ncc(F)cn1 + O[N+](=O)[O-] = N#Cc1ncc(F)c([N+](=O)[O-])n1 + O,-0.794
N#Cc1ncc(F)cn1 + C = C#N + Cc1ncc(F)cn1,0.006
N#Cc1ncc(F)cn1 + O = NC(=O)c1ncc(F)cn1,-0.967
N#Cc1ncc(N)cn1 + O = NC(=O)c1ncc(N)cn1,-0.920
N#Cc1ncc(N)cn1 + C = C#N + Cc1ncc(N)cn1,0.125
N#Cc1ncc(N)cn1 + ClCl = N#Cc1ncc(N)c(Cl)n1 + Cl,-1.356
N#Cc1ncc(N)cn1 + O[N+](=O)[O-] = N#Cc1ncc(N)c([N+](=O)[O-])n1 + O,-1.175
N#Cc1ncc(O)cn1 + O = NC(=O)c1ncc(O)cn1,-0.949
N#Cc1ncc(O)cn1 + C = C#N + Cc1ncc(O)cn1,0.071
N#Cc1ncc(O)cn1 + O[N+](=O)[O-] = N#Cc1ncc(O)c([N+](=O)[O-])n1 + O,-1.220
N#Cc1ncc(O)cn1 + ClCl = N#Cc1ncc(O)c(Cl)n1 + Cl,-1.364
N#Cc1ncc(S)cn1 + ClCl = N#Cc1ncc(S)c(Cl)n1 + Cl,-1.300
N#Cc1ncc(S)cn1 + C = C#N + Cc1ncc(S)cn1,0.037
N#Cc1ncc(S)cn1 + O = NC(=O)c1ncc(S)cn1,-0.958
N#Cc1ncc(S)cn1 + O[N+](=O)[O-] = N#Cc1ncc(S)c([N+](=O)[O-])n1 + O,-0.986
NCc1cnc(F)nc1 + O[N+](=O)[O-] = NCc1cnc(F)nc1[N+](=O)[O-] + O,-1.074
NCc1cnc(F)nc1 + ClCl = NCc1cnc(F)nc1Cl + Cl,-1.326
NCc1cnc(F)nc1 + C = CN + Cc1cnc(F)nc1,0.170
NCc1cnc(F)nc1 + ClCl = NC(Cl)c1cnc(F)nc1 + Cl,-1.435
NCc1cncnc1 + C = CN + Cc1cncnc1,0.160
NCc1cncnc1 + ClCl = NC(Cl)c1cncnc1 + Cl,-1.441
NCc1cncnc1 + ClCl = NCc1cncnc1Cl + Cl,-1.373
NCc1cncnc1 + O[N+](=O)[O-] = NCc1cnc([N+](=O)[O-])nc1 + O,-1.099
NCc1cncnc1 + ClCl = NCc1cnc(Cl)nc1 + Cl,-1.295
NCc1cncnc1 + O[N+](=O)[O-] = NCc1cncnc1[N+](=O)[O-] + O,-1.151